# Computed effects of one substituent (isolated molecules, 298.15 K, ±0.5 kcal/mol)

## Bond dissociation enthalpy

| substituent | molecule | product | bond dissociation enthalpy (kcal/mol) |
| --- | --- | --- | --- |
| fluoro | COC(O)(CF)OC(F)(F)F | [CH3] + [O]C(O)(CF)OC(F)(F)F | 90.5 |
| difluoromethyl | COC(O)(CC(F)F)OC(F)(F)F | [CH3] + [O]C(O)(CC(F)F)OC(F)(F)F | 91.8 |
| H | COC(C)(O)OC(F)(F)F | [CH3] + CC([O])(O)OC(F)(F)F | 89.4 |
| nitro | COC(O)(C[N+](=O)[O-])OC(F)(F)F | [CH3] + [O]C(O)(C[N+](=O)[O-])OC(F)(F)F | 93.5 |
| mercapto | COC(O)(CS)OC(F)(F)F | [CH3] + [O]C(O)(CS)OC(F)(F)F | 88.7 |

| substituent | molecule | product | bond dissociation enthalpy (kcal/mol) |
| --- | --- | --- | --- |
| trifluoromethyl | O=C(CC(F)(F)F)CP(=O)(O)O | O=[C]CC(F)(F)F + [CH2]P(=O)(O)O | 84.9 |
| tert-butyl | CC(C)(C)CC(=O)CP(=O)(O)O | CC(C)(C)C[C]=O + [CH2]P(=O)(O)O | 85.4 |
| acetyl | CC(=O)CC(=O)CP(=O)(O)O | CC(=O)C[C]=O + [CH2]P(=O)(O)O | 89.2 |
| methylthio | CSCC(=O)CP(=O)(O)O | CSC[C]=O + [CH2]P(=O)(O)O | 87.0 |
| acetamido | CC(=O)NCC(=O)CP(=O)(O)O | CC(=O)NC[C]=O + [CH2]P(=O)(O)O | 91.5 |

## Proton affinity

| substituent | molecule | product | proton affinity (kcal/mol) |
| --- | --- | --- | --- |
| benzyl | O=C(CF)NCCc1ccccc1 | [OH+]=C(CF)NCCc1ccccc1 | 214.5 |
| nitro | O=C(CF)NC[N+](=O)[O-] | O=[N+]([O-])CNC(=[OH+])CF | 193.8 |
| ethynyl | C#CCNC(=O)CF | C#CCNC(=[OH+])CF | 202.8 |
| carbamoyl | NC(=O)CNC(=O)CF | NC(=O)CNC(=[OH+])CF | 214.9 |
| methoxy | COCNC(=O)CF | COCNC(=[OH+])CF | 208.1 |